## Heats of reaction, computed (isolated molecules, 298.15 K, from a machine-learned potential, ±3 kJ/mol)

reaction	ΔH (kJ/mol)	Gibbs energy of reaction (kJ/mol)	log10 K
COOc1ncccc1C=O + O[N+](=O)[O-] ⇌ COOc1nccc([N+](=O)[O-])c1C=O + O	-84	-78	13.6
COOc1ncccc1C=O + O ⇌ COOc1ncccc1C(O)O	-20	29	-5.1